Calculated heats of reaction (gas phase, 298.15 K, machine-learned potential, ±3 kJ/mol):

reaction	type	ΔH (kJ/mol)	Gibbs energy of reaction (kJ/mol)
CCc1ccc[nH]1 + chlorine, ClCl -> CCc1cc(Cl)c[nH]1 + hydrogen chloride, Cl	chlorination of the aromatic ring	-115.3	-113.4
CCc1ccc[nH]1 + nitric acid, O[N+](=O)[O-] -> CCc1[nH]ccc1[N+](=O)[O-] + water, O	nitration of the aromatic ring with nitric acid	-137.2	-129.4